**Bonds broken and formed (calculated, isolated molecules, 298.15 K, bond dissociation enthalpies in kcal/mol, from a machine-learned potential, ±0.6 kcal/mol)**

O=C(OCc1ccccc1)C(O)CO + hydrogen chloride (Cl) -> chlorobenzene (Clc1ccccc1) + COC(=O)C(O)CO
Broken: C-C in O=C(OCc1ccccc1)C(O)CO 102.8, Cl-H in hydrogen chloride (Cl) 103.0
Formed: C-Cl in chlorobenzene (Clc1ccccc1) 96.9, C-H in COC(=O)C(O)CO 100.3
ΔH = 205.8 - 197.2 = 8.6 kcal/mol